Computed positions (Å), displacements from the relaxed shape (Å), forces (eV/Å, ±0.009) and work on the way back, half of force times distance (eV), a distorted molecule. Atoms in the order of the SMILES, hydrogens last

## O/N=C(\CC(F)F)c1ccc(C(F)(F)F)cc1

Positions:
O1 -3.083 -2.042 -0.807
N2 -1.791 -1.641 -0.958
C3 -1.520 -0.577 -0.251
C4 -2.490 -0.070 0.589
C5 -2.808 -0.817 1.854
F6 -3.786 -0.190 2.505
F7 -1.673 -0.794 2.714
C8 -0.036 -0.133 -0.413
C9 0.399 0.575 0.788
C10 1.740 1.159 0.596
C11 2.471 0.911 -0.535
C12 3.893 1.389 -0.525
F13 4.781 0.381 -0.046
F14 4.056 2.499 0.153
F15 4.365 1.541 -1.828
C16 1.903 0.104 -1.511
C17 0.658 -0.324 -1.509
H18 -3.118 -2.778 -1.444
H19 -3.422 0.098 0.064
H20 -2.278 1.071 0.935
H21 -3.193 -1.814 1.657
H22 -0.116 0.725 1.568
H23 2.114 1.703 1.428
H24 2.549 -0.082 -2.487
H25 0.237 -0.860 -2.353

Displacements:
O1 0.000 0.016 0.057
N2 -0.041 0.014 0.046
C3 -0.029 0.055 0.021
C4 0.039 -0.087 -0.013
C5 0.004 -0.038 0.001
F6 -0.002 -0.033 -0.062
F7 0.030 0.021 0.070
C8 0.076 -0.026 -0.059
C9 -0.040 -0.043 0.084
C10 -0.001 0.064 -0.033
C11 -0.026 0.054 -0.025
C12 -0.025 0.056 0.045
F13 0.020 -0.049 0.002
F14 -0.039 0.030 0.040
F15 0.045 -0.015 -0.002
C16 -0.057 -0.036 0.064
C17 -0.003 0.014 -0.013
H18 0.017 0.023 0.026
H19 0.039 0.008 0.020
H20 -0.059 0.053 0.036
H21 -0.070 -0.012 -0.004
H22 0.018 -0.066 -0.035
H23 -0.049 0.054 -0.025
H24 0.000 -0.049 -0.023
H25 0.004 0.029 -0.033

Forces:
O1 -0.988 -1.140 -0.547
N2 1.465 1.303 0.039
C3 4.079 -3.340 -3.722
C4 -2.084 5.734 3.451
C5 1.064 -0.108 0.390
F6 -0.467 0.633 0.533
F7 -1.538 -0.442 -1.226
C8 -5.644 1.540 6.990
C9 7.089 -0.693 -9.622
C10 -3.362 -1.269 1.744
C11 0.165 -0.275 0.794
C12 1.597 -2.371 -2.226
F13 -1.621 1.934 -0.085
F14 0.403 -0.215 -0.058
F15 -0.694 0.476 1.635
C16 5.767 1.052 -4.009
C17 -0.840 -1.747 -2.436
H18 -0.249 0.455 0.546
H19 -0.340 -0.476 -0.215
H20 -0.074 -2.588 -0.599
H21 0.801 -0.358 0.315
H22 -3.809 0.915 5.586
H23 0.543 0.524 0.333
H24 -1.305 0.370 2.216
H25 0.041 0.084 0.178

Work:
O1 0.025
N2 0.020
C3 0.190
C4 0.312
C5 -0.004
F6 0.027
F7 0.071
C8 0.441
C9 0.531
C10 0.068
C11 0.019
C12 0.136
F13 0.064
F14 0.012
F15 0.021
C16 0.312
C17 -0.005
H18 -0.010
H19 0.011
H20 0.077
H21 0.027
H22 0.162
H23 0.003
H24 0.035
H25 0.002

Sum of the work: 2.545 eV. Energy above the relaxed shape: 2.500 eV